Bond dissociation enthalpy by substituent (calculated, isolated molecules, 298.15 K, ±2 kJ/mol)

| substituent | molecule | product | bond dissociation enthalpy (kJ/mol) |
| --- | --- | --- | --- |
| propargyl | C#CCCC(Br)c1ccco1 | C#CCC[CH]c1ccco1 + [Br] | 234.5 |
| phenyl | BrC(Cc1ccccc1)c1ccco1 | [Br] + [CH](Cc1ccccc1)c1ccco1 | 235.4 |
| hydroxy | OCC(Br)c1ccco1 | OC[CH]c1ccco1 + [Br] | 237.8 |
| carboxy | O=C(O)CC(Br)c1ccco1 | O=C(O)C[CH]c1ccco1 + [Br] | 231.5 |
| cyclobutyl | BrC(CC1CCC1)c1ccco1 | [Br] + [CH](CC1CCC1)c1ccco1 | 235.3 |
| H | CC(Br)c1ccco1 | C[CH]c1ccco1 + [Br] | 231.1 |
| acetyl | CC(=O)CC(Br)c1ccco1 | CC(=O)C[CH]c1ccco1 + [Br] | 228.9 |

| substituent | molecule | product | bond dissociation enthalpy (kJ/mol) |
| --- | --- | --- | --- |
| cyano | COC(=O)CC(N)CC#N | COC(=O)C[CH]N + [CH2]C#N | 322.1 |
| acetoxy | COC(=O)CC(N)COC(C)=O | COC(=O)C[CH]N + [CH2]OC(C)=O | 345.3 |
| acetyl | COC(=O)CC(N)CC(C)=O | COC(=O)C[CH]N + [CH2]C(C)=O | 325.1 |
| tert-butyl | COC(=O)CC(N)CC(C)(C)C | COC(=O)C[CH]N + [CH2]C(C)(C)C | 336.2 |
| bromo | COC(=O)CC(N)CBr | COC(=O)C[CH]N + [CH2]Br | 350.1 |
| vinyl | C=CCC(N)CC(=O)OC | [CH2]C=C + COC(=O)C[CH]N | 287.2 |
| amino | COC(=O)CC(N)CN | COC(=O)C[CH]N + [CH2]N | 320.0 |
| nitro | COC(=O)CC(N)C[N+](=O)[O-] | COC(=O)C[CH]N + [CH2][N+](=O)[O-] | 350.3 |

| substituent | molecule | product | bond dissociation enthalpy (kJ/mol) |
| --- | --- | --- | --- |
| hydroxymethyl | O=C(NC(S)CO)c1ccccc1 | [NH]C(=O)c1ccccc1 + OC[CH]S | 374.7 |
| ethyl | CCC(S)NC(=O)c1ccccc1 | CC[CH]S + [NH]C(=O)c1ccccc1 | 378.8 |
| dimethylamino | CN(C)C(S)NC(=O)c1ccccc1 | CN(C)[CH]S + [NH]C(=O)c1ccccc1 | 360.8 |
| nitro | O=C(NC(S)[N+](=O)[O-])c1ccccc1 | [NH]C(=O)c1ccccc1 + O=[N+]([O-])[CH]S | 345.9 |
| acetyl | CC(=O)C(S)NC(=O)c1ccccc1 | CC(=O)[CH]S + [NH]C(=O)c1ccccc1 | 321.6 |
| fluoro | O=C(NC(F)S)c1ccccc1 | [NH]C(=O)c1ccccc1 + F[CH]S | 394.6 |
| H | O=C(NCS)c1ccccc1 | [NH]C(=O)c1ccccc1 + [CH2]S | 373.1 |
| cyclopropyl | O=C(NC(S)C1CC1)c1ccccc1 | [NH]C(=O)c1ccccc1 + S[CH]C1CC1 | 374.7 |